## Bond dissociation enthalpies, computed (isolated molecules, 298.15 K, some bonds left out, ±2 kJ/mol)

### CCc1cc(C=O)on1

bond: radicals formed, bond dissociation enthalpy (kJ/mol)
C-H: CCc1[c]c(C=O)on1 + [H], 510.3
C-C: [CH2]C + O=Cc1c[c]no1, 459.8
C-H: [CH2]Cc1cc(C=O)on1 + [H], 426.6
C-C: CCc1c[c]on1 + [CH]=O, 426.6
C-H: CCc1cc([C]=O)on1 + [H], 386.6
C-H: C[CH]c1cc(C=O)on1 + [H], 377.4
C-C: [CH3] + [CH2]c1cc(C=O)on1, 341.1

### CCc1cc(CN)on1

C-H: CCc1[c]c(CN)on1 + [H], 505.3
C-C: [CH2]C + NCc1c[c]no1, 453.4
C-C: CCc1c[c]on1 + [CH2]N, 432.1
C-H: [CH2]Cc1cc(CN)on1 + [H], 425.9
N-H: CCc1cc(C[NH])on1 + [H], 424.6
C-H: C[CH]c1cc(CN)on1 + [H], 378.1
C-H: CCc1cc([CH]N)on1 + [H], 339.7
C-C: [CH3] + [CH2]c1cc(CN)on1, 338.7
C-N: [CH2]c1cc(CC)no1 + [NH2], 305.1

### CCc1cc(Cc2ccccc2)on1

C-H: CCc1[c]c(Cc2ccccc2)on1 + [H], 507.3
C-H: CCc1cc(Cc2cc[c]cc2)on1 + [H], 472.7
C-H: CCc1cc(Cc2[c]cccc2)on1 + [H], 472.5
C-H: CCc1cc(Cc2c[c]ccc2)on1 + [H], 471.7
C-C: [CH2]C + [c]1cc(Cc2ccccc2)on1, 453.3
C-H: [CH2]Cc1cc(Cc2ccccc2)on1 + [H], 426.1
C-C: CCc1c[c]on1 + [CH2]c1ccccc1, 414.8
C-C: [CH2]c1cc(CC)no1 + [c]1ccccc1, 379.5
C-H: CCc1cc([CH]c2ccccc2)on1 + [H], 343.2
C-C: [CH3] + [CH2]c1cc(Cc2ccccc2)on1, 339.0